Computed reaction enthalpies from bond strengths (gas phase, 298.15 K, bond dissociation enthalpies in kJ/mol, machine-learned potential, ±2 kJ/mol):

C=CCCCCCN + ammonia, N → C=CCCCCN + methylamine, CN: ΔH 45.6 kJ/mol
  broken: C-C in C=CCCCCCN 341.7, N-H in ammonia, N 448.6
  formed: C-N in C=CCCCCN 356.9, C-H in methylamine, CN 387.8

CC(=O)CCCCC1CC1 + chloromethane, CCl → CCCC1CC1 + CC(=O)CCCl: ΔH -5.4 kJ/mol
  broken: C-C in CC(=O)CCCCC1CC1 372.3, C-Cl in chloromethane, CCl 349.7
  formed: C-C in CCCC1CC1 374.1, C-Cl in CC(=O)CCCl 353.3

CC(=O)CCCCCc1ccccc1 + hydrogen, [H][H] → CCCCc1ccccc1 + acetone, CC(C)=O: ΔH -40.4 kJ/mol
  broken: C-C in CC(=O)CCCCCc1ccccc1 350.8, H-H in hydrogen, [H][H] 435.4
  formed: C-H in CCCCc1ccccc1 423.4, C-H in acetone, CC(C)=O 403.2

CC(=O)CCCCN=[N+]=[N-] + hydrogen, [H][H] → acetaldehyde, CC=O + CCCCN=[N+]=[N-]: ΔH -10.0 kJ/mol
  broken: C-C in CC(=O)CCCCN=[N+]=[N-] 352.2, H-H in hydrogen, [H][H] 435.4
  formed: C-H in acetaldehyde, CC=O 372.9, C-H in CCCCN=[N+]=[N-] 424.7

CC(=O)CCCCOC(C)=O + chlorine, ClCl → CC(=O)CCl + CC(=O)OCCCCl: ΔH -79.4 kJ/mol
  broken: C-C in CC(=O)CCCCOC(C)=O 354.4, Cl-Cl in chlorine, ClCl 242.0
  formed: C-Cl in CC(=O)CCl 318.9, C-Cl in CC(=O)OCCCCl 356.9

CC(=O)CCCCO[N+](=O)[O-] + hydrogen peroxide, OO → acetic acid, CC(=O)O + O=[N+]([O-])OCCCCO: ΔH -286.0 kJ/mol
  broken: C-C in CC(=O)CCCCO[N+](=O)[O-] 356.8, O-O in hydrogen peroxide, OO 209.5
  formed: C-O in acetic acid, CC(=O)O 457.5, C-O in O=[N+]([O-])OCCCCO 394.8

CC(=O)NCCCCC(C)(C)C + ammonia, N → methylamine, CN + CC(C)(C)CCCCNC=O: ΔH 74.9 kJ/mol
  broken: C-C in CC(=O)NCCCCC(C)(C)C 369.7, N-H in ammonia, N 448.6
  formed: C-N in methylamine, CN 352.4, C-H in CC(C)(C)CCCCNC=O 391.0